# Computed effects of one substituent (isolated molecules, 298.15 K, from a machine-learned potential, ±0.4 kcal/mol)

## Bond dissociation enthalpy

substituent	molecule	product	bond dissociation enthalpy (kcal/mol)
formyl	CC(N)(C#N)C=O	C[C](N)C=O + [C]#N	89.2
acetyl	CC(=O)C(C)(N)C#N	C[C](N)C(C)=O + [C]#N	92.9
nitro	CC(N)(C#N)[N+](=O)[O-]	C[C](N)[N+](=O)[O-] + [C]#N	94.0
4-nitrophenyl	CC(N)(C#N)c1ccc([N+](=O)[O-])cc1	C[C](N)c1ccc([N+](=O)[O-])cc1 + [C]#N	96.3
ethynyl	C#CC(C)(N)C#N	C#C[C](C)N + [C]#N	96.3
carbamoyl	CC(N)(C#N)C(N)=O	C[C](N)C(N)=O + [C]#N	99.0
4-chlorophenyl	CC(N)(C#N)c1ccc(Cl)cc1	C[C](N)c1ccc(Cl)cc1 + [C]#N	99.8
mercapto	CC(N)(S)C#N	C[C](N)S + [C]#N	105.3
chloromethyl	CC(N)(C#N)CCl	C[C](N)CCl + [C]#N	107.1
chloro	CC(N)(Cl)C#N	C[C](N)Cl + [C]#N	108.6
trimethylsilyl	CC(N)(C#N)[Si](C)(C)C	C[C](N)[Si](C)(C)C + [C]#N	109.3
phenoxy	CC(N)(C#N)Oc1ccccc1	C[C](N)Oc1ccccc1 + [C]#N	109.4
2-hydroxyethyl	CC(N)(C#N)CCO	C[C](N)CCO + [C]#N	111.1
methoxymethyl	COCC(C)(N)C#N	COC[C](C)N + [C]#N	111.4
allyl	C=CCC(C)(N)C#N	C=CC[C](C)N + [C]#N	112.2
methyl	CC(C)(N)C#N	C[C](C)N + [C]#N	112.2
aminomethyl	CC(N)(C#N)CN	C[C](N)CN + [C]#N	112.4
H	CC(N)C#N	C[CH]N + [C]#N	112.4
tert-butyl	CC(C)(C)C(C)(N)C#N	C[C](N)C(C)(C)C + [C]#N	112.6
ethyl	CCC(C)(N)C#N	CC[C](C)N + [C]#N	112.9

## Proton affinity

substituent	molecule	product	proton affinity (kcal/mol)
nitro	O=[N+]([O-])COCOCS	O=[N+]([O-])C[OH+]COCS	183.1
mercapto	SCOCOCS	SCOC[OH+]CS	189.2
difluoromethyl	FC(F)COCOCS	FC(F)C[OH+]COCS	191.9
4-cyanophenyl	N#Cc1ccc(COCOCS)cc1	N#Cc1ccc(C[OH+]COCS)cc1	196.0
H	COCOCS	C[OH+]COCS	196.8
vinyl	C=CCOCOCS	C=CC[OH+]COCS	200.6